## Calculated reaction enthalpies from bond strengths (isolated molecules, 298.15 K, bond dissociation enthalpies in kJ/mol, machine-learned potential, ±2 kJ/mol)

CC(=O)OCOS(C)(=O)=O + CCl (chloromethane) -> COS(C)(=O)=O (methyl methanesulfonate) + CC(=O)OCCl
Broken: O-C in CC(=O)OCOS(C)(=O)=O 370.8, C-Cl in CCl (chloromethane) 349.7
Formed: O-C in COS(C)(=O)=O (methyl methanesulfonate) 359.6, C-Cl in CC(=O)OCCl 338.4
ΔH = 720.5 - 698.0 = 22.5 kJ/mol